# Calculated reaction energies (gas phase, 298.15 K, machine-learned potential, ±0.5 kcal/mol)

reaction: reaction enthalpy (kcal/mol) | Gibbs energy of reaction (kcal/mol)
NCC(O)CCO + methane, C = ethylamine, CCN + OCCCO: 10.1 | 7.5
NCC(O)CCO + methane, C = CC(O)CCO + methylamine, CN: 7.6 | 5.2
NCC(O)CCO = C=CC(O)CN + water, O: 11.4 | 0.2
NCC(O)CCO = NCC=CCO + water, O: 15.7 | 3.3